Bonds broken and formed (computed, gas phase, 298.15 K, bond dissociation enthalpies in kJ/mol, ±1.9 kJ/mol)

trifluoromethylcyclopropane, FC(F)(F)C1CC1 + hydrogen chloride, Cl -> FC(F)(F)C1(Cl)CC1 + hydrogen, [H][H]
Broken: C-H in trifluoromethylcyclopropane, FC(F)(F)C1CC1 462.0, Cl-H in hydrogen chloride, Cl 431.1
Formed: C-Cl in FC(F)(F)C1(Cl)CC1 377.0, H-H in hydrogen, [H][H] 435.4
ΔH = 893.1 - 812.4 = 80.7 kJ/mol